# Geometry, calculated (isolated molecules, Å, at the energy minimum)

## OB(O)C1=C[C@H]1[SiH3], C3H7BO2Si

Rotational constants (GHz): 4.135, 1.150, 0.977

14
OB(O)C1=C[C@H]1[SiH3] C3H7BO2Si
O 1.2873 -2.6683 -0.6581
B 0.9658 -1.3661 -0.8550
O 1.7287 -0.6063 -1.6910
C -0.2614 -0.7693 -0.1304
C -1.2898 -0.8338 0.6546
C -1.0888 0.5317 0.0444
Si -0.4302 1.9491 1.0484
H 2.0649 -2.9236 -1.1594
H 1.4126 0.2953 -1.7585
H -1.9193 -1.4117 1.3048
H -1.7558 0.7886 -0.7789
H 0.3820 2.8595 0.2087
H -1.5200 2.7496 1.6466
H 0.4240 1.4053 2.1239

## CP(C)COCOC[Si](C)(C)C, C8H21O2PSi

Rotational constants (GHz): 1.213, 0.319, 0.288

33
CP(C)COCOC[Si](C)(C)C C8H21O2PSi
C 0.0856 2.5217 1.5219
P 1.6285 2.0012 2.3704
C 0.9745 1.7584 4.0674
C 1.6857 0.2508 1.8077
O 0.4779 -0.4469 2.0880
C 0.4315 -1.7031 1.4710
O 0.3557 -1.6248 0.0792
C -0.8918 -1.0905 -0.3780
Si -0.7486 -0.7591 -2.2280
C 0.5530 0.5541 -2.4800
C -0.2578 -2.3371 -3.0898
C -2.4107 -0.1598 -2.8340
H 0.2601 2.5689 0.4470
H -0.7344 1.8341 1.7263
H -0.1876 3.5202 1.8615
H 0.0842 1.1318 4.0686
H 1.7395 1.2964 4.6905
H 0.7362 2.7313 4.4957
H 1.8811 0.2537 0.7316
H 2.5273 -0.2502 2.3002
H 1.3370 -2.2746 1.6885
H -0.4528 -2.1971 1.8803
H -1.1204 -0.1622 0.1568
H -1.6992 -1.7998 -0.1527
H 0.2671 1.4876 -1.9922
H 0.7072 0.7652 -3.5390
H 1.5063 0.2321 -2.0589
H 0.6820 -2.7117 -2.6837
H -1.0134 -3.1126 -2.9572
H -0.1252 -2.1773 -4.1608
H -2.7192 0.7503 -2.3178
H -3.1847 -0.9126 -2.6788
H -2.3745 0.0616 -3.9018

## CN1C[C@H](c2ccccc2)CC1=O, C11H13NO

Rotational constants (GHz): 2.212, 0.395, 0.388

26
CN1C[C@H](c2ccccc2)CC1=O C11H13NO
C 2.6745 -2.4588 -1.1656
N 2.0453 -1.2708 -0.6496
C 0.7149 -1.2839 -0.0823
C 0.5631 0.1360 0.4904
C -0.8619 0.6046 0.6013
C -1.4012 0.9323 1.8433
C -2.7197 1.3632 1.9601
C -3.5192 1.4690 0.8296
C -2.9918 1.1454 -0.4172
C -1.6752 0.7181 -0.5290
C 1.4705 0.9691 -0.4212
C 2.5020 -0.0186 -0.9363
O 3.5360 0.2426 -1.5188
H 2.0764 -2.9059 -1.9628
H 3.6441 -2.1740 -1.5643
H 2.8061 -3.1944 -0.3727
H -0.0405 -1.4898 -0.8489
H 0.6264 -2.0482 0.6905
H 1.0023 0.1312 1.4894
H -0.7814 0.8511 2.7271
H -3.1187 1.6140 2.9327
H -4.5441 1.8004 0.9161
H -3.6066 1.2266 -1.3026
H -1.2785 0.4732 -1.5063
H 0.9273 1.3620 -1.2827
H 1.9498 1.8054 0.0798

## O=C[C@]1(/N=C/c2cnoc2)CN(C(=O)/C=N/O)C[C@@H]1CO, C12H14N4O5

Rotational constants (GHz): 0.415, 0.177, 0.138

35
O=C[C@]1(/N=C/c2cnoc2)CN(C(=O)/C=N/O)C[C@@H]1CO C12H14N4O5
O 1.2555 -1.9698 -1.3639
C 0.2133 -1.6446 -0.8547
C -0.1612 -0.2011 -0.5040
N 0.7759 0.7643 -1.0302
C 1.9994 0.6461 -0.6893
C 2.9911 1.5794 -1.1906
C 2.8047 2.6996 -2.0523
N 3.9229 3.3202 -2.3008
O 4.9086 2.6155 -1.5994
C 4.3294 1.5981 -0.9567
C -0.3193 -0.1516 1.0315
N -1.6846 -0.6168 1.2413
C -2.2344 -1.1536 2.3533
O -3.3719 -1.6062 2.3567
C -1.4686 -1.1920 3.6307
N -0.4868 -0.4114 3.8572
O -0.0086 -0.5895 5.1516
C -2.4978 -0.5608 0.0239
C -1.5872 0.1555 -0.9644
C -1.8623 -0.1238 -2.4229
O -1.7805 -1.5283 -2.6307
H -0.5239 -2.3958 -0.5338
H 2.3617 -0.1350 -0.0192
H 1.8873 3.0582 -2.4861
H 4.9829 0.9673 -0.3797
H -0.1788 0.8764 1.3695
H 0.3958 -0.7811 1.5572
H -1.8553 -1.8665 4.3872
H 0.7018 0.0540 5.2094
H -3.4260 -0.0248 0.2133
H -2.7564 -1.5676 -0.3038
H -1.6706 1.2350 -0.8159
H -2.8549 0.2463 -2.6932
H -1.1180 0.4040 -3.0232
H -1.6834 -1.6996 -3.5681